Electron affinities of radicals (calculated, gas phase, 298.15 K, ±0.03 eV):

| radical | anion | electron affinity (eV) |
| --- | --- | --- |
| [NH]Cc1ccnc(-c2ccccc2)n1 | [NH-]Cc1ccnc(-c2ccccc2)n1 | 1.386 |